## Electron affinities of radicals (calculated, gas phase, 298.15 K, ±0.02 eV)

radical: anion; electron affinity (eV)
- COc1ccc(CC(N)=N[O])cc1: COc1ccc(CC(N)=N[O-])cc1; 1.677
- COc1ccc(CC([NH])=NO)cc1: COc1ccc(CC([NH-])=NO)cc1; 1.925
- [CH2]C(=O)Nc1ncc(C#N)cn1: [CH2-]C(=O)Nc1ncc(C#N)cn1; 2.460
- CC(=O)[N]c1ncc(C#N)cn1: CC(=O)[N-]c1ncc(C#N)cn1; 3.753